**Computed geometry and vibrations (isolated molecules, Å, at the energy minimum)**

C=CCS/C=C/[Si](C)(C)C, C8H16SSi

26
C=CCS/C=C/[Si](C)(C)C
H 1.3494 1.3658 -4.2333
C -0.1222 0.4859 1.9916
H -0.4432 1.4350 1.5594
H -0.2738 0.5465 3.0706
S 0.3340 -0.2704 -2.9138
H -0.7258 -2.5381 3.1533
H 0.4879 2.1344 -2.8975
H 0.5413 -2.7001 1.9341
H 3.2137 0.7040 -2.6466
H 1.8943 3.0360 -1.1531
H 0.5314 0.6019 -0.6792
C -0.8132 -1.0343 -0.5481
H 0.9484 0.3771 1.8129
H -3.5071 -1.5008 1.1742
C -0.5281 -2.5450 2.0800
H -3.1142 -0.7123 2.7009
C 1.1697 1.3263 -3.1590
H -1.0504 -3.4017 1.6515
Si -1.0907 -0.9486 1.2875
C 2.4461 1.4260 -2.3950
C -0.0042 -0.1856 -1.1997
C -2.9125 -0.7069 1.6284
C 2.6550 2.3153 -1.4248
H -1.3128 -1.8041 -1.1335
H 3.5897 2.3503 -0.8849
H -3.2624 0.2435 1.2239

Frequencies (harmonic, cm-1): 16, 50, 59, 81, 107, 144, 153, 168, 177, 177, 193, 204, 211, 280, 286, 320, 366, 410, 605, 622, 676, 698, 700, 731, 733, 755, 779, 794, 815, 861, 868, 887, 897, 938, 959, 990, 1017, 1102, 1208, 1238, 1259, 1286, 1286, 1294, 1317, 1322, 1447, 1458, 1460, 1462, 1470, 1470, 1477, 1478, 1591, 1686, 3026, 3026, 3026, 3056, 3106, 3107, 3107, 3109, 3111, 3112, 3113, 3114, 3143, 3148, 3168, 3239
Zero-point energy: 135.5 kcal/mol
Entropy at 298.15 K (vibrations below 60 cm^-1 counted as 60): 516.1 J/(mol K)
Rotational constants (GHz): 1.555, 0.435, 0.387

C=CCS/C=C\[Si](C)(C)C, C8H16SSi

26
C=CCS/C=C\[Si](C)(C)C
C 3.7538 0.9096 -0.5264
H -2.4171 1.5495 -1.5062
H -1.6661 -2.5788 0.9596
H -4.3849 -0.3278 0.8024
H -0.6445 0.9676 1.9107
H -3.6232 1.1767 1.3161
C 4.3710 1.1890 0.6213
H -3.1801 0.0445 -2.0250
H 4.3795 0.4797 1.4388
H -3.3323 -0.3119 2.2162
H 3.1427 -1.0629 0.0469
C -0.5045 0.4908 0.9434
H 3.7460 1.6348 -1.3314
H 3.3710 -0.8447 -1.6914
C 0.7570 0.5181 0.4847
C -3.4709 0.1009 1.2158
H -2.6314 -2.5767 -0.5189
C 3.0204 -0.3632 -0.7786
H -0.8810 -2.3540 -0.6047
H 1.5639 0.9758 1.0482
H 4.8872 2.1262 0.7682
Si -2.0024 -0.2716 0.1231
H -1.4442 0.2741 -2.2375
C -1.7730 -2.1194 -0.0238
C -2.2835 0.4689 -1.5693
S 1.2467 -0.0956 -1.0820

Frequencies (harmonic, cm-1): 20, 44, 68, 90, 100, 144, 154, 160, 167, 170, 195, 212, 220, 242, 310, 406, 410, 520, 591, 616, 667, 674, 678, 703, 706, 750, 770, 776, 804, 865, 868, 882, 897, 940, 959, 979, 1018, 1103, 1178, 1237, 1258, 1284, 1287, 1294, 1322, 1349, 1448, 1456, 1460, 1462, 1467, 1471, 1477, 1479, 1580, 1687, 3026, 3026, 3027, 3058, 3107, 3108, 3110, 3111, 3112, 3114, 3116, 3120, 3142, 3143, 3167, 3239
Zero-point energy: 135.5 kcal/mol
Entropy at 298.15 K (vibrations below 60 cm^-1 counted as 60): 511.6 J/(mol K)
Rotational constants (GHz): 2.096, 0.423, 0.403